Tautomeric equilibria (computed, gas phase, 298.15 K, ±2 kJ/mol)

tautomer A	tautomer B	ΔH (A to B) (kJ/mol)	ΔG (A to B) (kJ/mol)	B at equilibrium (%)
CSC=C(O)Nc1cccc(Cl)c1	CSCC(=O)Nc1cccc(Cl)c1	-83.3	-83.7	>99
CSCC(O)=Nc1cccc(Cl)c1	CSCC(=O)Nc1cccc(Cl)c1	-55.5	-55.1	>99